Computed tautomeric equilibria (isolated molecules, 298.15 K, ±0.6 kcal/mol):

tautomer A: tautomer B, ΔH (A to B) (kcal/mol), ΔG (A to B) (kcal/mol)
CC(=O)N=Cc1ccccc1: C=C(O)N=Cc1ccccc1, 14.6, 15.4
CC(=O)N=Cc1ccco1: C=C(O)N=Cc1ccco1, 14.4, 15.1
CC(=O)NCC(=O)N=C[Si](C)(C)C: C=C(O)NCC(=O)N=C[Si](C)(C)C, 25.0, 24.8
CC(=O)NCC(=O)N=C[Si](C)(C)C: C=C(O)NC=C(O)N=C[Si](C)(C)C, 35.4, 35.7
CC(=O)NCC(=O)N=C[Si](C)(C)C: CC(=O)NC=C(O)N=C[Si](C)(C)C, 7.6, 8.1
CC(=O)NCC(=O)N=C[Si](C)(C)C: CC(O)=NC=C(O)N=C[Si](C)(C)C, 17.9, 17.8
CC(=O)NCC(=O)N=Cc1ccc(F)cc1: CC(=O)NC=C(O)N=Cc1ccc(F)cc1, 7.4, 8.7
CC(=O)NCC(=O)N=Cc1ccc(F)cc1: C=C(O)NCC(=O)N=Cc1ccc(F)cc1, 24.8, 25.7
CC(=O)NCC(=O)N=Cc1ccc(F)cc1: CC(O)=NCC(=O)N=Cc1ccc(F)cc1, 13.9, 15.4
CC(=O)NCC(=O)N=Cc1ccc(F)cc1: C=C(O)NC=C(O)N=Cc1ccc(F)cc1, 34.3, 36.1
CC(=O)OCC(=O)N=COC(F)(F)F: C=C(O)OCC(=O)N=COC(F)(F)F, 28.2, 28.6
CC(=O)OCC(=O)N=COC(F)(F)F: CC(=O)OC=C(O)N=COC(F)(F)F, 12.6, 12.2
CC(=O)OCC(=O)N=COC(F)(F)F: C=C(O)OC=C(O)N=COC(F)(F)F, 38.0, 38.3
CC(=O)OCC(=O)N=Cc1ccc(N)cc1: CC(=O)OC=C(O)N=Cc1ccc(N)cc1, 12.9, 12.6
CC(=O)OCC(=O)N=Cc1ccc(N)cc1: C=C(O)OC=C(O)N=CC1=CCC(=N)C=C1, 64.7, 64.7
CC(=O)OCC(=O)N=Cc1ccc(N)cc1: C=C(O)OCC(O)=NC=C1C=CC(=N)C=C1, 51.2, 51.6
CC(=O)OCC(=O)N=Cc1ccc(N)cc1: CC(=O)OCC(=O)NC=C1C=CC(=N)C=C1, 11.6, 11.8
CC(C)(C)C=NC(=O)CCC#N: CC(C)(C)C=NC(O)=CCC#N, 14.3, 15.1
CC(C)(C)CC(=O)N=C[N+](=O)[O-]: CC(C)(C)C=C(O)N=C[N+](=O)[O-], 13.6, 13.0
CC(C)(C)CC(=O)N=C[N+](=O)[O-]: CC(C)(C)CC(=O)N=C=[N+]([O-])O, 38.1, 36.7
CC(C)(C)CC(=O)N=C[N+](=O)[O-]: CC(C)(C)C=C(O)N=C=[N+]([O-])O, 52.3, 50.8
CC(C)C=NC(=O)CC(F)(F)F: CC(C)C=NC(O)=CC(F)(F)F, 12.1, 12.5
CC(C)C=NC(=O)CC(F)F: CC(C)C=NC(O)=CC(F)F, 13.4, 13.7
CC(C)C=NC(=O)CN(C)C: CC(C)C=NC(O)=CN(C)C, 8.0, 8.1
CC(C)C=NC(=O)Cc1ccc([N+](=O)[O-])cc1: CC(C)C=NC(O)=Cc1ccc([N+](=O)[O-])cc1, 10.1, 10.4